Heats of reaction, calculated (isolated molecules, 298.15 K, from a machine-learned potential, ±0.6 kcal/mol)

reaction: type | heat of reaction (kcal/mol) | ΔG (kcal/mol)
CC(C)C1NC1CN + ClCl (chlorine) -> CC(C)C1NC1(Cl)CN + Cl (hydrogen chloride): chlorination of a saturated carbon | -31.8 | -31.0
CC(C)C1NC1CN + ClCl (chlorine) -> CC(C)C1NC1C(N)Cl + Cl (hydrogen chloride): chlorination of a saturated carbon | -35.8 | -34.9
CC(C)C1NC1CN + C (methane) -> CC1NC1CN + CCC (propane): exchange of groups with methane | 4.7 | 3.1
CC(C)C1NC1CN + C (methane) -> CC(C)C1NC1C + CN (methylamine): exchange of groups with methane | 5.1 | 3.2
CC1NC1CC(=O)O + C (methane) -> CCC1NC1C + O=CO (formic acid): exchange of groups with methane | 10.4 | 7.7
CC1NC1CC(=O)O + CN (methylamine) -> CNC(=O)CC1NC1C + O (water): condensation of the acid with methylamine | -7.7 | -7.8
CC1NC1CC(=O)O + ClCl (chlorine) -> CC1(Cl)NC1CC(=O)O + Cl (hydrogen chloride): chlorination of a saturated carbon | -30.4 | -30.4
CC1NC1CC(=O)O + ClCl (chlorine) -> CC1NC1(Cl)CC(=O)O + Cl (hydrogen chloride): chlorination of a saturated carbon | -29.7 | -29.7
CC1NC1CC(=O)O -> CC1NC1C + O=C=O (carbon dioxide): loss of carbon dioxide | -6.0 | -17.3
CC1NC1CC(=O)O + CO (methanol) -> COC(=O)CC1NC1C + O (water): esterification with methanol | -4.1 | -3.8
CCC1NC1C(N)=O + O (water) -> CCC1NC1C(=O)O + N (ammonia): hydrolysis of the C(=O)-N bond | 1.7 | 2.4
CCC1NC1C(N)=O + ClCl (chlorine) -> CC(Cl)C1NC1C(N)=O + Cl (hydrogen chloride): chlorination of a saturated carbon | -31.7 | -30.5
CCC1NC1C(N)=O + C (methane) -> CCC1NC1C + NC=O (formamide): exchange of groups with methane | 11.1 | 9.3
CCC1NC1C(N)=O + ClCl (chlorine) -> NC(=O)C1NC1CCCl + Cl (hydrogen chloride): chlorination of a saturated carbon | -29.2 | -27.9
CCC1NC1N(C)C + ClCl (chlorine) -> CCC1NC1N(C)CCl + Cl (hydrogen chloride): chlorination of a saturated carbon | -34.1 | -33.7
CCC1NC1N(C)C + ClCl (chlorine) -> CCC1(Cl)NC1N(C)C + Cl (hydrogen chloride): chlorination of a saturated carbon | -31.9 | -31.1
CCC1NC1N(C)C + C (methane) -> CC (ethane) + CC1NC1N(C)C: exchange of groups with methane | 2.9 | 2.2